Elephant cut from diamond, C84H72, heated, 1.5 ps at each temperature, computed

temperature (K),bonds left from before heating,pieces,outcome
300,100%,1,holds its shape
700,100%,1,holds its shape
1100,100%,1,holds its shape
1600,100%,1,holds its shape
2200,100%,1,holds its shape